# Conformers (computed, gas phase, atoms numbered as in the SMILES, hydrogens last, from a machine-learned potential, ±0.1 kcal/mol)

## CN(C)NC(=O)Nc1ccc(N)cc1

conformer: shape | energy above the lowest (kcal/mol)
1: C1-N2-N4-C5 90°; N2-N4-C5-O6 -161°; N4-C5-N7-C8 177°; C5-N7-C8-C9 178°; C10-C11-N12-H25 29° | 0.00
2: C1-N2-N4-C5 70°; N2-N4-C5-O6 -8°; N4-C5-N7-C8 -12°; C5-N7-C8-C9 73°; C10-C11-N12-H25 157° | 4.90
3: C1-N2-N4-C5 -74°; N2-N4-C5-O6 13°; N4-C5-N7-C8 -174°; C5-N7-C8-C9 163°; C10-C11-N12-H25 -156° | 5.71
4: C1-N2-N4-C5 80°; N2-N4-C5-O6 4°; N4-C5-N7-C8 179°; C5-N7-C8-C9 -7°; C10-C11-N12-H25 -154° | 6.90
5: C1-N2-N4-C5 -47°; N2-N4-C5-O6 151°; N4-C5-N7-C8 177°; C5-N7-C8-C9 -172°; C10-C11-N12-H25 -157° | 7.27

## CO[C@@H]1CC[C@H](Cl)NC1

1: C1-O2-C3-C4 -174° | 0.00
2: C1-O2-C3-C4 179°; O2 on C3 axial; Cl7 on C6 equatorial | 0.41
3: C1-O2-C3-C4 -73°; O2 on C3 equatorial; Cl7 on C6 axial | 0.59
4: C1-O2-C3-C4 -76°; O2 on C3 axial; Cl7 on C6 equatorial | 1.29

## NC(=O)[C@@H]1CCCC[C@@H]1C(F)(F)F

1: H14-N1-C2-O3 11°; N1-C2-C4-C5 -128°; C8-C9-C10-F11 64°; C2 on C4 axial; C10 on C9 equatorial | 0.00
2: H14-N1-C2-O3 -168°; N1-C2-C4-C5 11°; C8-C9-C10-F11 56°; C2 on C4 equatorial; C10 on C9 axial | 2.27
3: H14-N1-C2-O3 -166°; N1-C2-C4-C5 132°; C8-C9-C10-F11 -47°; C2 on C4 axial; C10 on C9 equatorial | 3.34
4: H14-N1-C2-O3 13°; N1-C2-C4-C5 -160°; C8-C9-C10-F11 53°; C2 on C4 equatorial; C10 on C9 axial | 3.48

## NC(=O)[C@@H]1CCCC[C@H]1C(F)(F)F

1: H14-N1-C2-O3 10°; N1-C2-C4-C5 -113°; C8-C9-C10-F11 63°; C2 on C4 equatorial; C10 on C9 equatorial | 0.00
2: H14-N1-C2-O3 7°; N1-C2-C4-C5 -61°; C8-C9-C10-F11 -57°; C2 on C4 axial; C10 on C9 axial | 1.90
3: H14-N1-C2-O3 -162°; N1-C2-C4-C5 71°; C8-C9-C10-F11 -176°; C2 on C4 equatorial; C10 on C9 equatorial | 2.96
4: H14-N1-C2-O3 -8°; N1-C2-C4-C5 -165°; C8-C9-C10-F11 67°; C2 on C4 axial; C10 on C9 axial | 3.10